**Conformers, calculated (gas phase, atoms numbered as in the SMILES, hydrogens last, ±0.4 kJ/mol)**

CN(/C=C/c1ccc(C#N)cc1)CC1CC1

conformer,shape,ΔE (kJ/mol)
1,C1-N2-C3-C4 -5°; C3-C4-C5-C6 -163°; C1-N2-C13-C14 -68°; N2-C13-C14-C15 159°,0.0
2,C1-N2-C3-C4 -5°; C3-C4-C5-C6 16°; C1-N2-C13-C14 -68°; N2-C13-C14-C15 -83°,0.5
3,C1-N2-C3-C4 -5°; C3-C4-C5-C6 -162°; C1-N2-C13-C14 -68°; N2-C13-C14-C15 -151°,0.5
4,C1-N2-C3-C4 156°; C3-C4-C5-C6 164°; C1-N2-C13-C14 -73°; N2-C13-C14-C15 159°,3.2

CN(/C=C/c1ccc(C#N)cc1)CCC(=O)O

conformer,shape,ΔE (kJ/mol)
1,C1-N2-C3-C4 160°; C3-C4-C5-C6 -13°; C1-N2-C13-C14 123°; N2-C13-C14-C15 -69°; C13-C14-C15-O16 -16°,0.0
2,C1-N2-C3-C4 -4°; C3-C4-C5-C6 17°; C1-N2-C13-C14 -79°; N2-C13-C14-C15 77°; C13-C14-C15-O16 24°,1.0
3,C1-N2-C3-C4 2°; C3-C4-C5-C6 165°; C1-N2-C13-C14 83°; N2-C13-C14-C15 -75°; C13-C14-C15-O16 -20°,1.2
4,C1-N2-C3-C4 -6°; C3-C4-C5-C6 -166°; C1-N2-C13-C14 -70°; N2-C13-C14-C15 -179°; C13-C14-C15-O16 3°,1.9
5,C1-N2-C3-C4 -6°; C3-C4-C5-C6 -165°; C1-N2-C13-C14 -70°; N2-C13-C14-C15 -179°; C13-C14-C15-O16 88°,5.1